Calculated electron affinities of radicals (gas phase, 298.15 K, ±2 kJ/mol)

radical	anion	electron affinity (kJ/mol)
CCC1=NC(C2CC2)=C[N]1	CCc1nc(C2CC2)c[n-]1	221.0